**Conformers of C[C@H]1CNCC[C@H]2SCS[C@H](/C=N\c3nnn[nH]3)[C@H]12 (calculated, isolated molecules, atoms numbered as in the SMILES, hydrogens last, from a machine-learned potential, ±0.4 kJ/mol)**

conformer	shape	relative energy (kJ/mol)
1	S10-C11-C12-N13 107°; C12-N13-C14-N15 10°; C6 on C7 equatorial; C12 on C11 axial; C2 on C19 equatorial	0.0
2	S10-C11-C12-N13 112°; C12-N13-C14-N15 28°	0.4
3	S10-C11-C12-N13 86°; C12-N13-C14-N15 -4°; C6 on C7 equatorial; C12 on C11 axial; C2 on C19 equatorial	3.9
4	S10-C11-C12-N13 71°; C12-N13-C14-N15 37°; C6 on C7 equatorial; C12 on C11 axial; C2 on C19 equatorial	4.6
5	S10-C11-C12-N13 123°; C12-N13-C14-N15 -10°	7.0